Calculated electron affinities of radicals (isolated molecules, 298.15 K, machine-learned potential, ±0.03 eV)

radical,anion,electron affinity (eV)
[S]c1nc2ccc(-c3ccccc3)cc2[nH]1,[S-]c1nc2ccc(-c3ccccc3)cc2[nH]1,2.931
SC1=Nc2ccc(-c3ccccc3)cc2[N]1,Sc1nc2ccc(-c3ccccc3)cc2[n-]1,3.232